## Conformers, calculated (isolated molecules, atoms numbered as in the SMILES, hydrogens last, ±0.1 kcal/mol)

### C=C[C@@H](Cl)O/C=C\CC

conformer: shape, relative energy (kcal/mol)
1: C1-C2-C3-Cl4 -124°; C2-C3-O5-C6 168°; C3-O5-C6-C7 169°; C6-C7-C8-C9 115°, 0.00
2: C1-C2-C3-Cl4 112°; C2-C3-O5-C6 170°; C3-O5-C6-C7 -175°; C6-C7-C8-C9 -110°, 0.08
3: C1-C2-C3-Cl4 112°; C2-C3-O5-C6 170°; C3-O5-C6-C7 -169°; C6-C7-C8-C9 122°, 0.12
4: C1-C2-C3-Cl4 -124°; C2-C3-O5-C6 168°; C3-O5-C6-C7 -162°; C6-C7-C8-C9 108°, 0.18
5: C1-C2-C3-Cl4 11°; C2-C3-O5-C6 165°; C3-O5-C6-C7 177°; C6-C7-C8-C9 113°, 0.93

### O=[N+]([O-])[C@@H]1N[C@@H]2CCC[C@H]12

1: O1-N2-C4-N5 1°, 0.00
2: O1-N2-C4-N5 6°, 2.30
3: O1-N2-C4-N5 162°, 3.13

### O=[N+]([O-])[C@@H]1N[C@H]2CCC[C@@H]21

1: O1-N2-C4-N5 171°, 0.00
2: O1-N2-C4-N5 -161°, 6.45

### O=[N+]([O-])[C@@H]1N[C@H]2CCC[C@H]21

1: O1-N2-C4-N5 3°, 0.00
2: O1-N2-C4-N5 155°, 2.27
3: O1-N2-C4-N5 -178°, 2.85
4: O1-N2-C4-N5 144°, 5.87

### O=[N+]([O-])NCCCS

1: O1-N2-N4-C5 28°; N2-N4-C5-C6 64°; N4-C5-C6-C7 79°; C5-C6-C7-S8 -60°; C6-C7-S8-H16 -59°, 0.00
2: O1-N2-N4-C5 -160°; N2-N4-C5-C6 -88°; N4-C5-C6-C7 -56°; C5-C6-C7-S8 -60°; C6-C7-S8-H16 -63°, 0.41
3: O1-N2-N4-C5 27°; N2-N4-C5-C6 64°; N4-C5-C6-C7 180°; C5-C6-C7-S8 -64°; C6-C7-S8-H16 -67°, 0.83
4: O1-N2-N4-C5 -160°; N2-N4-C5-C6 178°; N4-C5-C6-C7 -78°; C5-C6-C7-S8 69°; C6-C7-S8-H16 63°, 0.98
5: O1-N2-N4-C5 22°; N2-N4-C5-C6 -88°; N4-C5-C6-C7 -179°; C5-C6-C7-S8 64°; C6-C7-S8-H16 67°, 1.10

### CC(=O)NCC(C)(C)c1cc(N)c(Cc2cccc(C)c2)cn1

1: C1-C2-N4-C5 -178°; C2-N4-C5-C6 103°; N4-C5-C6-C7 -58°; C5-C6-C9-C10 179°; C10-C11-N12-H37 -17°, 0.00
2: C1-C2-N4-C5 -180°; C2-N4-C5-C6 -103°; N4-C5-C6-C7 178°; C5-C6-C9-C10 180°; C10-C11-N12-H37 -18°; hydrogen bond N4-H···N23 2.28 Å, 0.06
3: C1-C2-N4-C5 171°; C2-N4-C5-C6 -109°; N4-C5-C6-C7 167°; C5-C6-C9-C10 -128°; C10-C11-N12-H37 -18°; hydrogen bond N4-H···N23 2.14 Å, 0.48
4: C1-C2-N4-C5 -171°; C2-N4-C5-C6 108°; N4-C5-C6-C7 -49°; C5-C6-C9-C10 128°; C10-C11-N12-H37 -152°; hydrogen bond N4-H···N23 2.15 Å, 0.48
5: C1-C2-N4-C5 175°; C2-N4-C5-C6 -110°; N4-C5-C6-C7 167°; C5-C6-C9-C10 -130°; C10-C11-N12-H37 -18°; hydrogen bond N4-H···N23 2.14 Å, 0.50